Heats of reaction, calculated (isolated molecules, 298.15 K, ±0.6 kcal/mol)

reaction: type, heat of reaction (kcal/mol)
COCCCC(C)C + C ⇌ CCC(C)C + CCOC: exchange of groups with methane, 2.6
COCCCC(C)C + C ⇌ CC(C)C + CCCOC: exchange of groups with methane, 2.2
COCCCC(C)C + ClCl ⇌ COC(Cl)CCC(C)C + Cl: chlorination of a saturated carbon, -35.2
COCCCC(C)C + ClCl ⇌ COCC(Cl)CC(C)C + Cl: chlorination of a saturated carbon, -30.6
COCCCC(N)=O + C ⇌ CCCC(N)=O + COC: exchange of groups with methane, 6.7
COCCCC(N)=O + ClCl ⇌ COC(Cl)CCC(N)=O + Cl: chlorination of a saturated carbon, -35.2
COCCCC(N)=O + O ⇌ COCCCC(=O)O + N: hydrolysis of the C(=O)-N bond, 1.1
COCCCC(N)=O + ClCl ⇌ COCCC(Cl)C(N)=O + Cl: chlorination of a saturated carbon, -29.2
COCCCC(N)=O + C ⇌ CCCCOC + NC=O: exchange of groups with methane, 9.8
COCCCC=O + CN ⇌ CN=CCCCOC + O: imine formation with methylamine, -4.3
COCCCC=O + C ⇌ CC=O + CCCOC: exchange of groups with methane, 3.3
COCCCC=O + [H][H] ⇌ COCCCCO: hydrogenation of the C=O bond, -17.6
COCCCC=O + ClCl ⇌ O=CCCCOCCl + Cl: chlorination of a saturated carbon, -30.9
COCCCC=O + C ⇌ CCCC=O + COC: exchange of groups with methane, 6.4
COCCCC=O + ClCl ⇌ COCC(Cl)CC=O + Cl: chlorination of a saturated carbon, -29.1
COCCCC=O + CO ⇌ COCCCC(O)OC: addition of methanol to the carbonyl group, -12.9
COCCCC=O + NO ⇌ COCCCC=NO + O: oxime formation, -11.7
COCCCCCl + ClCl ⇌ COCC(Cl)CCCl + Cl: chlorination of a saturated carbon, -30.7
COCCCCCl + C ⇌ CCCOC + CCCl: exchange of groups with methane, 3.2
COCCCCCl + C ⇌ CCCCl + CCOC: exchange of groups with methane, 2.9
COCCCCCl ⇌ C=CCCOC + Cl: loss of hydrogen chloride, 15.5
COCCCCCl + ClCl ⇌ COCCC(Cl)CCl + Cl: chlorination of a saturated carbon, -30.7
COCCCCCl + O ⇌ COCCCCO + Cl: exchange of chlorine for hydroxyl, 5.1
COCCCF + ClCl ⇌ FCCCOCCl + Cl: chlorination of a saturated carbon, -31.9
COCCCF + C ⇌ CCF + CCOC: exchange of groups with methane, 2.6
COCCCF + C ⇌ CCCOC + CF: exchange of groups with methane, 6.6
COCCCF + ClCl ⇌ COCCC(F)Cl + Cl: chlorination of a saturated carbon, -31.7
COCCCOC(C)=O + C ⇌ CCCOC(C)=O + COC: exchange of groups with methane, 5.9
COCCCOC(C)=O + O ⇌ CC(=O)O + COCCCO: hydrolysis of the C(=O)-O bond, 3.0
COCCCOC(C)=O + C ⇌ CCOC + CCOC(C)=O: exchange of groups with methane, 2.7
COCCCOC(C)=O + ClCl ⇌ COC(Cl)CCOC(C)=O + Cl: chlorination of a saturated carbon, -34.6
COCCCOC(C)=O + ClCl ⇌ COCC(Cl)COC(C)=O + Cl: chlorination of a saturated carbon, -29.0
COCCCS(C)(=O)=O + ClCl ⇌ COCC(Cl)CS(C)(=O)=O + Cl: chlorination of a saturated carbon, -28.3
COCCCS(C)(=O)=O + C ⇌ CCCOC + CS(C)(=O)=O: exchange of groups with methane, 3.8
COCCCS(C)(=O)=O + ClCl ⇌ COC(Cl)CCS(C)(=O)=O + Cl: chlorination of a saturated carbon, -34.8
COCCCS(C)(=O)=O + C ⇌ CCCS(C)(=O)=O + COC: exchange of groups with methane, 6.1
COCCCSC + ClCl ⇌ COC(Cl)CCSC + Cl: chlorination of a saturated carbon, -35.1
COCCCSC + C ⇌ CCCSC + COC: exchange of groups with methane, 6.2
COCCCSC + C ⇌ CCCOC + CSC: exchange of groups with methane, 3.7
COCCCSC + OO ⇌ COCCCS(C)=O + O: oxidation of the sulfur atom with hydrogen peroxide, -53.2
COCCCSC + ClCl ⇌ COCCC(Cl)SC + Cl: chlorination of a saturated carbon, -30.8
COCCP(C)C + ClCl ⇌ COCCP(C)CCl + Cl: chlorination of a saturated carbon, -26.7
COCCP(C)C + C ⇌ CCOC + CP(C)C: exchange of groups with methane, 1.6
COCCP(C)C + ClCl ⇌ COCC(Cl)P(C)C + Cl: chlorination of a saturated carbon, -29.0
COCCP(C)C + C ⇌ CCP(C)C + COC: exchange of groups with methane, 6.0
COCCS(C)(=O)=O + ClCl ⇌ COCCS(=O)(=O)CCl + Cl: chlorination of a saturated carbon, -23.4
COCCS(C)(=O)=O + C ⇌ CCOC + CS(C)(=O)=O: exchange of groups with methane, 3.6
COCCS(C)(=O)=O + C ⇌ CCS(C)(=O)=O + COC: exchange of groups with methane, 6.0
COCCS(C)(=O)=O + ClCl ⇌ COC(Cl)CS(C)(=O)=O + Cl: chlorination of a saturated carbon, -32.9
COCC[N+](=O)[O-] + C ⇌ CCOC + C[N+](=O)[O-]: exchange of groups with methane, 3.5
COCC[N+](=O)[O-] + 3 [H][H] ⇌ COCCN + 2 O: reduction of the nitro group with hydrogen, -104.1
COCC[N+](=O)[O-] + ClCl ⇌ O=[N+]([O-])CCOCCl + Cl: chlorination of a saturated carbon, -31.9
COCC[N+](=O)[O-] + ClCl ⇌ COCC(Cl)[N+](=O)[O-] + Cl: chlorination of a saturated carbon, -24.4
COCC[N+](=O)[O-] + C ⇌ CC[N+](=O)[O-] + COC: exchange of groups with methane, 4.6
COCC[SiH3] + ClCl ⇌ COC(Cl)C[SiH3] + Cl: chlorination of a saturated carbon, -35.0
COCC[SiH3] + ClCl ⇌ [SiH3]CCOCCl + Cl: chlorination of a saturated carbon, -32.3
COCC[SiH3] + C ⇌ CC[SiH3] + COC: exchange of groups with methane, 6.3
COCC[SiH3] + C ⇌ CCOC + C[SiH3]: exchange of groups with methane, 0.1